# Computed geometry (gas phase, Å, at the energy minimum)

44
C15H20BrN7O
C -0.6469 -0.8124 0.5648
N 4.3086 3.9219 0.3223
N 4.9215 2.0745 -0.7394
C 2.3380 1.0358 2.6108
H 2.4264 0.8137 -1.1197
H -1.4260 -0.0578 0.6831
C 3.9292 3.0086 -0.5164
H -0.0023 2.6077 1.2221
C -2.3791 -2.4643 1.5284
H -4.4505 -1.9962 1.8783
C 0.4389 1.6456 -1.3694
N 2.7284 0.8804 1.3581
C -4.0898 -2.0170 -0.2554
C -0.4967 -1.7726 -1.6982
H -0.7596 -1.4105 -2.6921
C -1.6864 -2.3697 -0.9444
H -3.5148 -0.6398 1.2881
H -2.5970 -3.5359 1.5477
Br 2.7572 3.0624 -3.0650
C -3.6627 -1.7173 1.1772
N 1.7632 1.5413 0.6733
C -1.2588 -2.2167 0.5224
H 0.0575 -0.6902 1.3875
C 0.0310 -0.6208 -0.8128
C 2.5832 2.9515 -1.1310
H -5.0138 -1.4888 -0.4946
H 2.0153 3.8260 -0.8223
H 2.8956 0.6159 3.4292
H 0.2891 -2.5209 -1.8105
H -1.8261 -3.4248 -1.1942
H 0.0939 2.5813 -1.8054
H -3.2946 -1.8313 -2.2631
N 5.9071 2.4068 -0.0451
H -2.0417 -2.1960 2.5321
H -4.3006 -3.0870 -0.3518
N 1.1944 1.7520 2.7763
C -2.9897 -1.6251 -1.2350
C 1.8386 1.6625 -0.7728
H -2.8166 -0.5470 -1.1768
O 5.5729 3.5734 0.6517
H -0.4548 -2.9352 0.7114
H 1.1155 -0.7024 -0.7066
N -0.3626 0.6639 -1.3802
C 0.8658 2.0545 1.5374
SMILES: Br[C@H](c1nnon1)[C@H](/C=N\[C@@H]1C[C@@H]2CCCC[C@@H]2C1)n1cncn1

44
C15H20BrN7O
C -0.9118 0.1750 1.7181
C 1.5221 -0.8340 -2.5223
Br 1.3126 -3.4512 -3.5046
C 0.3119 -4.4171 0.0466
N 0.6552 0.0957 -3.0633
H 0.0241 4.0006 -0.5632
N 0.3792 -5.7096 0.2888
C 0.5955 0.1745 1.3464
H -2.8795 3.9011 1.9057
C 1.8616 -2.6212 -0.8148
C 1.0889 -2.1720 -2.0551
H 1.6775 1.6418 0.1253
H -1.1308 2.1823 2.4520
H 2.9274 -2.6660 -1.0396
C -1.3722 1.6218 1.5390
C -0.6250 3.6345 0.2345
C -2.8297 1.8725 1.2015
N 1.4946 -3.9614 -0.4102
H 2.0834 -6.9907 0.0299
N 0.8029 -0.7184 0.2162
N 2.7357 -0.3816 -2.4692
C -2.0904 3.9289 -0.0944
H -0.7223 1.6278 -0.4920
N 2.3824 -4.9812 -0.4749
H -2.2453 5.0036 -0.1988
H 1.2253 -0.1277 2.1899
H -3.4881 1.5172 1.9968
H -0.3387 4.1599 1.1520
N 1.3275 1.1162 -3.3367
H 0.0229 -2.1341 -1.8556
H -3.0860 1.3132 0.2956
O 2.6540 0.8700 -2.9796
H 2.1653 -1.8927 1.2628
H -1.0818 -0.2104 2.7225
C 1.6167 -1.6773 0.3404
C 1.6646 -6.0031 -0.0457
H -2.3281 3.4799 -1.0632
H -0.5462 -3.7814 0.1870
C -3.0429 3.3692 0.9635
C 0.9030 1.6165 0.8924
H -1.4438 -0.4724 1.0178
C -0.4505 2.1426 0.4394
H 1.2547 2.1978 1.7486
H -4.0759 3.5611 0.6704
SMILES: Br[C@H](c1nnon1)[C@@H](/C=N/C1C[C@@H]2CCCC[C@H]2C1)n1cncn1

33
C12H16BrNOS2
C -0.9333 -0.1862 -0.5942
H -0.5170 1.1532 2.0672
C -1.4953 -2.5546 5.0089
S -1.5620 -4.0179 4.1199
C -1.0994 0.3010 2.4106
C 0.7656 1.8532 -3.9743
C 2.3231 1.3080 -2.2220
H 1.0989 0.1983 0.0702
H 0.9696 -0.8973 -1.3031
H -2.3030 -1.4119 0.5159
Br 0.3469 2.8861 -0.8799
N -1.1994 -3.3470 2.6533
H 2.3448 3.1837 -3.3066
H 0.7030 1.3048 -4.9100
S -0.9245 0.1757 4.2316
C -1.2219 -1.2931 0.4147
H -1.3623 0.7545 -0.2453
H -1.6891 -2.5138 6.0675
C 0.5534 0.0109 -0.8550
O 0.1634 1.0173 -2.9699
H 2.7131 0.3090 -2.4286
H -1.4267 -0.4206 -1.5370
C -1.0235 -2.0592 2.8210
H 0.1831 2.7701 -4.0510
H -0.8397 -2.2506 0.0552
H 2.9368 1.8189 -4.2545
C -1.1834 -1.5506 4.1392
H -2.1516 0.4744 2.1805
H 2.9340 1.7756 -1.4568
C 0.8731 1.1386 -1.8059
H 0.4556 -1.0256 1.7509
C 2.2060 2.1256 -3.5110
C -0.6386 -1.0308 1.7986
SMILES: Br[C@]1(CCC[C@H]2CSc3csnc32)CCCO1

31
C13H16BrN
C -1.1557 0.8304 -1.4472
H -0.7159 4.1768 -1.0702
C -0.4652 0.6623 -2.6481
Br 0.7588 -3.4744 3.3707
H 0.7730 -0.3266 -0.0784
H 0.6598 1.6085 -4.2072
C -0.6465 3.1952 -1.5175
H -0.3850 -0.3293 -3.0722
H 0.5649 -3.3216 0.4236
C 0.1265 1.7495 -3.2775
C 0.0364 3.0204 -2.7139
C 1.0934 -2.3937 0.6411
H 0.3099 0.3899 3.4793
H 2.7137 -0.6707 1.9154
H -1.3536 -2.2953 -0.3449
H 0.8526 1.0170 1.9091
C 0.6937 0.1153 2.4991
H -1.7615 2.2373 0.0498
C 1.8906 -0.8691 2.6014
H -1.1791 -1.1299 2.0932
H -2.2036 -0.0208 0.1982
N -0.8590 -1.4598 -0.6321
H 2.2875 -1.0024 3.6029
H -2.6403 -0.7066 -1.3669
H 2.0942 -2.4367 0.2154
H 0.4991 3.8653 -3.2039
C -0.1377 -0.9812 1.8176
C -1.7996 -0.3523 -0.7684
C 0.2046 -1.1776 0.3016
C -1.2361 2.1016 -0.8874
C 0.9803 -2.0216 2.1174
SMILES: Br[C@]12CC[C@H]1[C@H](NCc1ccccc1)C2

30
C10H17BrN2
H 1.0981 -3.5758 0.6679
H -0.0746 1.0600 -2.7424
H 1.5747 -2.1226 2.4276
H 1.0252 0.9156 0.7440
H 1.2691 -2.8698 -1.7599
H 1.8808 -0.4675 -1.2364
C 0.0960 -0.8233 1.5564
C 1.4106 -1.6011 1.4834
H -1.5137 3.0063 -1.9179
H -0.0307 -0.4619 2.5798
N 0.9552 -0.8451 -1.3971
H 2.5895 -2.8170 0.1734
H -0.2060 -2.4663 -0.9216
H -1.0911 3.3849 1.5539
C 0.0694 0.3915 0.6272
C -1.4860 2.0272 -1.4385
C 1.5294 -2.6231 0.3505
H 2.2204 -0.8717 1.4033
C -0.0701 0.0377 -0.8605
H -2.2971 1.4296 -1.8565
C 0.8593 -2.2354 -0.9715
H 0.6750 1.9781 -1.4359
H -0.7585 -1.4770 1.3545
C -1.7306 2.1908 0.0357
H -1.5645 1.1433 1.9406
C -1.0104 1.3782 1.0396
Br -3.5523 2.6823 0.4543
H -1.0188 -0.4990 -0.9852
C -0.1573 1.3171 -1.6875
N -0.6911 2.8141 0.8187
SMILES: Br[C@]12CC[C@H]3NCCCC[C@@H]3[C@H]1N2

30
C11H17BrS
C -2.0983 -2.0677 -1.3332
H 2.1261 2.6400 1.3649
H -0.3665 0.0167 -1.0904
H -0.2456 -1.9873 -2.5149
Br 2.6982 -0.0977 2.2598
C -0.6229 -2.4809 -1.6188
C 0.0879 -1.9339 -0.3946
H 1.6343 1.0633 -1.2004
H 1.9981 3.3041 -0.2578
H -2.7151 -0.1370 -0.4405
H -0.1840 3.4933 0.9483
H -0.5093 -3.5549 -1.7490
C -0.5796 -0.5852 -0.1993
H -0.0307 -0.6723 1.8377
H -2.3428 -1.3897 0.7408
H 0.0642 1.5887 2.4564
H -2.5715 -1.6908 -2.2379
C 1.6119 -0.0397 0.6108
S 1.8630 -1.5859 -0.3550
C 0.1379 2.5351 0.5395
H -1.4200 1.4085 1.5395
H -2.6828 -2.9234 -1.0008
C -0.3314 1.4099 1.4538
H 3.1593 1.1007 -0.3398
C -2.0512 -0.9724 -0.2251
H -0.1551 -2.5646 0.4657
C 2.0794 1.1641 -0.2073
H -0.3247 2.4409 -0.4476
C 0.1173 0.0206 1.0045
C 1.6537 2.4977 0.3907
SMILES: Br[C@]12CCCC[C@H]1[C@@H]1CCC[C@H]1S2